Calculated positions (Å) and forces (eV/Å, ±0.009), one bond to hydrogen stretched or pressed. Atoms in the order of the SMILES, hydrogens last

molecule,bond,relaxed length (Å),length (Å),"force on H, away from its neighbour (eV/Å)",energy above the relaxed shape (eV)
C/N=C(\CC1CCC1)c1ccc(C(F)(F)F)cc1,C8–H30,1.10,1.00,3.67,0.15

## C/N=C(\CC1CCC1)c1ccc(C(F)(F)F)cc1

34
positions, forces
C 2.72 -1.34 -1.89 0.00 -0.01 0.00
N 2.18 -1.04 -0.57 -0.01 0.01 0.00
C 0.92 -0.91 -0.41 0.01 -0.01 0.02
C -0.12 -1.01 -1.50 0.03 0.03 -0.02
C -0.79 0.33 -1.78 -0.04 0.03 0.07
C 0.06 1.48 -2.37 0.02 0.00 -0.03
C -1.18 1.89 -3.20 -0.04 0.05 0.03
C -1.72 0.46 -3.00 -1.08 2.08 2.56
C 0.45 -0.60 0.97 -0.03 0.00 -0.01
C -0.88 -0.78 1.36 0.02 0.00 0.00
C -1.29 -0.49 2.66 0.05 0.02 0.01
C -0.37 0.01 3.57 -0.02 -0.01 -0.01
C -0.79 0.30 4.98 0.04 0.00 -0.04
F -2.11 0.43 5.11 -0.04 0.00 0.00
F -0.24 1.44 5.43 0.01 0.02 0.01
F -0.40 -0.67 5.82 0.00 -0.02 0.03
C 0.96 0.20 3.20 -0.01 -0.01 0.02
C 1.36 -0.10 1.91 0.03 0.00 -0.03
H 3.80 -1.36 -1.82 -0.01 0.00 0.00
H 2.44 -0.59 -2.63 0.00 0.00 0.00
H 2.38 -2.31 -2.24 0.00 0.01 0.00
H -0.88 -1.74 -1.22 -0.02 -0.02 0.01
H 0.33 -1.38 -2.42 0.00 -0.01 0.01
H -1.30 0.69 -0.89 0.02 0.00 0.00
H 0.49 2.21 -1.68 0.01 0.00 0.01
H 0.85 1.09 -3.01 -0.01 0.00 0.01
H -1.78 2.62 -2.67 0.01 0.01 0.00
H -1.01 2.24 -4.22 0.00 -0.01 0.00
H -2.79 0.33 -2.85 -0.02 0.05 0.06
H -1.42 -0.15 -3.74 1.13 -2.21 -2.71
H -1.61 -1.16 0.66 -0.01 0.00 -0.01
H -2.32 -0.63 2.95 -0.03 -0.01 0.01
H 1.67 0.59 3.91 0.00 0.01 0.01
H 2.39 0.03 1.60 -0.01 0.00 0.01